# Electron affinities of radicals, computed (isolated molecules, 298.15 K, ±3 kJ/mol)

radical: anion | electron affinity (kJ/mol)
- [CH2]C(=O)Nc1cc(C(C)C)nc(C(F)(F)F)n1: [CH2-]C(=O)Nc1cc(C(C)C)nc(C(F)(F)F)n1 | 249.5
- CC(=O)[N]c1cc(C(C)C)nc(C(F)(F)F)n1: CC(=O)[N-]c1cc(C(C)C)nc(C(F)(F)F)n1 | 354.4
- [CH2]C(=O)Nc1cc(C=O)nc([N+](=O)[O-])n1: [CH2-]C(=O)Nc1cc(C=O)nc([N+](=O)[O-])n1 | 285.2
- CC(=O)[N]c1cc(C=O)nc([N+](=O)[O-])n1: CC(=O)[N-]c1cc(C=O)nc([N+](=O)[O-])n1 | 415.7
- [CH2]C(=O)Nc1cc(Cl)nc(CN)n1: [CH2-]C(=O)Nc1cc(Cl)nc(CN)n1 | 249.1
- CC(=O)[N]c1cc(Cl)nc(CN)n1: CC(=O)[N-]c1cc(Cl)nc(CN)n1 | 361.4
- [CH2]C(=O)Nc1cc(NC(C)=O)nc(NC(C)=O)n1: [CH2-]C(=O)Nc1cc(NC(C)=O)nc(NC(C)=O)n1 | 235.0
- CC(=O)[N]c1cc(NC(C)=O)nc(NC(C)=O)n1: CC(=O)[N-]c1cc(NC(C)=O)nc(NC(C)=O)n1 | 351.8
- CC(=O)[N]c1nc(NC(C)=O)cc(NC(C)=O)n1: CC(=O)[N-]c1nc(NC(C)=O)cc(NC(C)=O)n1 | 324.0
- [CH2]C(=O)Nc1nc(NC(C)=O)cc(NC(C)=O)n1: [CH2-]C(=O)Nc1nc(NC(C)=O)cc(NC(C)=O)n1 | 214.1
- [CH2]C(=O)Nc1cc(NC(C)=O)nc(S)n1: [CH2-]C(=O)Nc1cc(NC(C)=O)nc(S)n1 | 244.0
- CC(=O)Nc1cc(NC(C)=O)nc([S])n1: CC(=O)Nc1cc(NC(C)=O)nc([S-])n1 | 299.1
- [CH2]C(=O)Nc1cc(S(C)(=O)=O)nc(C2CC2)n1: [CH2-]C(=O)Nc1cc(S(C)(=O)=O)nc(C2CC2)n1 | 251.5
- CC(=O)[N]c1cc(S(C)(=O)=O)nc(C2CC2)n1: CC(=O)[N-]c1cc(S(C)(=O)=O)nc(C2CC2)n1 | 370.6
- [CH2]S(=O)(=O)c1cc(NC(C)=O)nc(C2CC2)n1: [CH2-]S(=O)(=O)c1cc(NC(C)=O)nc(C2CC2)n1 | 248.3
- [CH2]C(=O)Nc1nc(C)cc(CN)n1: [CH2-]C(=O)Nc1nc(C)cc(CN)n1 | 194.2
- CC(=O)[N]c1nc(C)cc(CN)n1: CC(=O)[N-]c1nc(C)cc(CN)n1 | 296.4
- CC(=O)Nc1nc(C)cc(C[NH])n1: CC(=O)Nc1nc(C)cc(C[NH-])n1 | 148.6
- [CH2]C(=O)Nc1nc(O)cc(C#N)n1: [CH2-]C(=O)Nc1nc(O)cc(C#N)n1 | 233.5
- CC(=O)[N]c1nc(O)cc(C#N)n1: CC(=O)[N-]c1nc(O)cc(C#N)n1 | 349.9
- CC(=O)Nc1nc([O])cc(C#N)n1: CC(=O)Nc1nc([O-])cc(C#N)n1 | 422.8
- [CH2]C(=O)Nc1nc(S)cc(C(C)C)n1: [CH2-]C(=O)Nc1nc(S)cc(C(C)C)n1 | 200.6
- CC(=O)[N]c1nc(S)cc(C(C)C)n1: CC(=O)[N-]c1nc(S)cc(C(C)C)n1 | 307.3
- CC(=O)Nc1nc([S])cc(C(C)C)n1: CC(=O)Nc1nc([S-])cc(C(C)C)n1 | 323.9
- [CH2]C(=O)Oc1cc(-c2ccccc2)nc(Br)n1: [CH2-]C(=O)Oc1cc(-c2ccccc2)nc(Br)n1 | 276.5
- [CH2]C(=O)Oc1cc(C(C)=O)nc(C)n1: [CH2-]C(=O)Oc1cc(C(C)=O)nc(C)n1 | 256.0
- [CH2]C(=O)c1cc(OC(C)=O)nc(C)n1: [CH2-]C(=O)c1cc(OC(C)=O)nc(C)n1 | 235.7
- [CH2]C(=O)c1cc(OC(C)=O)nc([N+](=O)[O-])n1: [CH2-]C(=O)c1cc(OC(C)=O)nc([N+](=O)[O-])n1 | 281.3